Conformers, computed (gas phase, atoms numbered as in the SMILES, hydrogens last, ±0.4 kJ/mol):

C#CC/C(Cc1ccc(OC)cc1)=N/C:

{"conformer": "1", "shape": "C2-C3-C4-C5 -55°; C3-C4-C5-C6 -64°; C4-C5-C6-C7 109°; C8-C9-O10-C11 -1°", "delta_e_kj_per_mol": 0.0}
{"conformer": "2", "shape": "C2-C3-C4-C5 -54°; C3-C4-C5-C6 -58°; C4-C5-C6-C7 -66°; C8-C9-O10-C11 179°", "delta_e_kj_per_mol": 0.2}
{"conformer": "3", "shape": "C2-C3-C4-C5 -54°; C3-C4-C5-C6 -62°; C4-C5-C6-C7 -59°; C8-C9-O10-C11 -180°", "delta_e_kj_per_mol": 0.4}
{"conformer": "4", "shape": "C2-C3-C4-C5 55°; C3-C4-C5-C6 -120°; C4-C5-C6-C7 -144°; C8-C9-O10-C11 180°", "delta_e_kj_per_mol": 2.3}

C#CC/C(Cc1ccc(OC)cc1)=N\C:

{"conformer": "1", "shape": "C2-C3-C4-C5 -88°; C3-C4-C5-C6 -68°; C4-C5-C6-C7 114°; C8-C9-O10-C11 0°", "delta_e_kj_per_mol": 0.0}
{"conformer": "2", "shape": "C2-C3-C4-C5 -89°; C3-C4-C5-C6 -68°; C4-C5-C6-C7 -65°; C8-C9-O10-C11 0°", "delta_e_kj_per_mol": 0.4}
{"conformer": "3", "shape": "C2-C3-C4-C5 -55°; C3-C4-C5-C6 -61°; C4-C5-C6-C7 -71°; C8-C9-O10-C11 180°", "delta_e_kj_per_mol": 0.5}
{"conformer": "4", "shape": "C2-C3-C4-C5 -71°; C3-C4-C5-C6 -66°; C4-C5-C6-C7 108°; C8-C9-O10-C11 178°", "delta_e_kj_per_mol": 0.8}
{"conformer": "5", "shape": "C2-C3-C4-C5 106°; C3-C4-C5-C6 64°; C4-C5-C6-C7 -114°; C8-C9-O10-C11 -179°", "delta_e_kj_per_mol": 1.1}

C#CC/C(Cc1ccc([N+](=O)[O-])cc1)=N/C:

{"conformer": "1", "shape": "C2-C3-C4-C5 -52°; C3-C4-C5-C6 -59°; C4-C5-C6-C7 112°; C8-C9-N10-O11 1°", "delta_e_kj_per_mol": 0.0}
{"conformer": "2", "shape": "C2-C3-C4-C5 -56°; C3-C4-C5-C6 118°; C4-C5-C6-C7 -31°; C8-C9-N10-O11 1°", "delta_e_kj_per_mol": 0.3}
{"conformer": "3", "shape": "C2-C3-C4-C5 57°; C3-C4-C5-C6 68°; C4-C5-C6-C7 48°; C8-C9-N10-O11 178°", "delta_e_kj_per_mol": 0.9}
{"conformer": "4", "shape": "C2-C3-C4-C5 -57°; C3-C4-C5-C6 -74°; C4-C5-C6-C7 -38°; C8-C9-N10-O11 -177°", "delta_e_kj_per_mol": 1.1}

C#CC/C(Cc1ccc([N+](=O)[O-])cc1)=N\C:

{"conformer": "1", "shape": "C2-C3-C4-C5 -55°; C3-C4-C5-C6 -64°; C4-C5-C6-C7 105°; C8-C9-N10-O11 -179°", "delta_e_kj_per_mol": 0.0}
{"conformer": "2", "shape": "C2-C3-C4-C5 -36°; C3-C4-C5-C6 -68°; C4-C5-C6-C7 -67°; C8-C9-N10-O11 179°", "delta_e_kj_per_mol": 0.3}
{"conformer": "3", "shape": "C2-C3-C4-C5 -76°; C3-C4-C5-C6 -70°; C4-C5-C6-C7 113°; C8-C9-N10-O11 180°", "delta_e_kj_per_mol": 0.3}
{"conformer": "4", "shape": "C2-C3-C4-C5 -83°; C3-C4-C5-C6 -74°; C4-C5-C6-C7 -65°; C8-C9-N10-O11 180°", "delta_e_kj_per_mol": 0.4}
{"conformer": "5", "shape": "C2-C3-C4-C5 100°; C3-C4-C5-C6 -63°; C4-C5-C6-C7 110°; C8-C9-N10-O11 -179°", "delta_e_kj_per_mol": 1.6}

C#CCC/C(=N/C)C(=C)C:

{"conformer": "1", "shape": "C2-C3-C4-C5 -62°; C3-C4-C5-N6 125°; C4-C5-C8-C9 -73°", "delta_e_kj_per_mol": 0.0}
{"conformer": "2", "shape": "C2-C3-C4-C5 -59°; C3-C4-C5-N6 122°; C4-C5-C8-C9 98°", "delta_e_kj_per_mol": 0.5}
{"conformer": "3", "shape": "C2-C3-C4-C5 59°; C3-C4-C5-N6 -124°; C4-C5-C8-C9 -107°", "delta_e_kj_per_mol": 0.7}
{"conformer": "4", "shape": "C2-C3-C4-C5 -72°; C3-C4-C5-N6 -11°; C4-C5-C8-C9 -80°", "delta_e_kj_per_mol": 1.1}
{"conformer": "5", "shape": "C2-C3-C4-C5 180°; C3-C4-C5-N6 -70°; C4-C5-C8-C9 119°", "delta_e_kj_per_mol": 3.4}

C#CCC/C(=N\C)C(C)=O:

{"conformer": "1", "shape": "C2-C3-C4-C5 60°; C3-C4-C5-N6 -108°; C4-C5-C8-C9 -176°", "delta_e_kj_per_mol": 0.0}
{"conformer": "2", "shape": "C2-C3-C4-C5 178°; C3-C4-C5-N6 -96°; C4-C5-C8-C9 179°", "delta_e_kj_per_mol": 3.0}